Bonds broken and formed, computed (isolated molecules, 298.15 K, bond dissociation enthalpies in kJ/mol, ±2 kJ/mol)

C#CC(C)(C)CC=O + CCl -> CC(C)(C)CC=O + C#CCl: ΔH 36.1 kJ/mol
  broken: C-C in C#CC(C)(C)CC=O 505.5, C-Cl in CCl 349.7
  formed: C-C in CC(C)(C)CC=O 360.5, C-Cl in C#CCl 458.6

COC(=O)N1CCC(N)CC1 + N -> NN + COC(=O)N1CCCCC1: ΔH 122.7 kJ/mol
  broken: N-C in COC(=O)N1CCC(N)CC1 361.9, N-H in N 448.6
  formed: N-N in NN 273.5, C-H in COC(=O)N1CCCCC1 414.3

CC#CC(O)C=Cc1ccc(F)cc1 + N -> CC#CC(O)C=CN + Fc1ccccc1: ΔH 31.2 kJ/mol
  broken: C-C in CC#CC(O)C=Cc1ccc(F)cc1 493.6, N-H in N 448.6
  formed: C-N in CC#CC(O)C=CN 435.4, C-H in Fc1ccccc1 475.6

CC=Cc1cccc(C=O)c1 + O -> CC=C(O)c1cccc(C=O)c1 + [H][H]: ΔH 67.4 kJ/mol
  broken: C-H in CC=Cc1cccc(C=O)c1 436.3, O-H in O 496.4
  formed: C-O in CC=C(O)c1cccc(C=O)c1 429.9, H-H in [H][H] 435.4

CC(CC#N)CC(F)(F)F + ClCl -> FC(F)(F)CCl + CC(Cl)CC#N: ΔH -73.9 kJ/mol
  broken: C-C in CC(CC#N)CC(F)(F)F 384.5, Cl-Cl in ClCl 242.0
  formed: C-Cl in FC(F)(F)CCl 345.5, C-Cl in CC(Cl)CC#N 354.9